**Geometry, calculated (gas phase, Å, at the energy minimum)**

O=C1C=CC[C@H](CCO)C1, C8H12O2

22
O=C1C=CC[C@H](CCO)C1
O -1.6347 2.7765 0.9210
C -1.5154 1.6396 0.5052
C -2.5475 1.0182 -0.3446
C -2.4001 -0.2206 -0.8326
C -1.1715 -1.0474 -0.6074
C 0.0432 -0.1978 -0.2491
C 1.2266 -1.0881 0.1154
C 2.5133 -0.3374 0.3808
O 2.8345 0.4017 -0.7904
C -0.3266 0.7758 0.8659
H -3.4337 1.6078 -0.5349
H -3.2002 -0.6586 -1.4175
H -0.9631 -1.6432 -1.4979
H -1.3702 -1.7655 0.1977
H 0.3171 0.3872 -1.1307
H 0.9802 -1.6785 1.0030
H 1.4033 -1.7918 -0.7015
H 2.3991 0.3321 1.2375
H 3.3079 -1.0499 0.6172
H 3.6458 0.8859 -0.6329
H -0.6003 0.2121 1.7660
H 0.4922 1.4420 1.1297

Rotational constants (GHz): 2.170, 0.853, 0.681

CS(=O)(=O)[C@]1(Cl)CCCCC[C@H]1[C@@H](O)[C@H]1NCC[C@H]1C(N)=O, C14H25ClN2O4S

47
CS(=O)(=O)[C@]1(Cl)CCCCC[C@H]1[C@@H](O)[C@H]1NCC[C@H]1C(N)=O
C -0.8107 0.1677 -4.0975
S -0.5298 1.6009 -3.0961
O -1.7837 1.9405 -2.4718
O 0.1338 2.5705 -3.9100
C 0.6138 1.0251 -1.7687
Cl 0.9674 2.5590 -0.9089
C 1.9067 0.5933 -2.4780
C 3.1364 0.3671 -1.5966
C 3.1875 -0.9853 -0.9053
C 2.0028 -1.2460 0.0116
C 0.6679 -1.3413 -0.7329
C -0.1273 -0.0389 -0.8781
C -0.6520 0.5153 0.4654
O -1.6949 1.4601 0.2505
C -1.2735 -0.5364 1.3855
N -0.3333 -1.4443 2.0380
C -1.1393 -2.1170 3.0717
C -2.3152 -1.1741 3.4325
C -2.0922 0.0664 2.5624
C -1.2442 1.0873 3.3032
N -1.4414 2.3831 2.9490
O -0.4375 0.7541 4.1600
H -1.1613 -0.6637 -3.4937
H -1.5881 0.4773 -4.7931
H 0.0986 -0.0781 -4.6357
H 2.1300 1.3858 -3.1919
H 1.7041 -0.3130 -3.0527
H 4.0121 0.4725 -2.2387
H 3.2013 1.1668 -0.8577
H 3.2339 -1.7769 -1.6600
H 4.1136 -1.0489 -0.3313
H 1.9561 -0.4652 0.7742
H 2.1584 -2.1793 0.5516
H 0.0265 -2.0402 -0.2033
H 0.8389 -1.7648 -1.7264
H -1.0424 -0.3037 -1.4172
H 0.1691 1.0031 1.0025
H -1.7211 1.7490 -0.6719
H -1.9736 -1.1370 0.7911
H 0.3416 -0.8663 2.5304
H -0.5096 -2.3400 3.9287
H -1.5132 -3.0589 2.6699
H -3.2708 -1.6328 3.1818
H -2.3194 -0.9201 4.4890
H -3.0152 0.5231 2.2163
H -0.7793 3.0451 3.3158
H -1.8315 2.5592 2.0365

Rotational constants (GHz): 0.397, 0.176, 0.156

CS(=O)(=O)[C@]1(Cl)CCCCC[C@@H]1[C@H](O)[C@H]1NCC[C@H]1C(N)=O, C14H25ClN2O4S

47
CS(=O)(=O)[C@]1(Cl)CCCCC[C@@H]1[C@H](O)[C@H]1NCC[C@H]1C(N)=O
C 3.4030 -0.5298 -1.9855
S 2.1630 -0.2449 -0.7590
O 1.9928 -1.4772 -0.0399
O 2.5111 0.9477 -0.0400
C 0.6406 0.1394 -1.6912
Cl 0.2398 -1.3556 -2.6134
C 0.9536 1.2448 -2.7028
C -0.2742 1.8558 -3.3782
C -1.1562 2.7583 -2.4847
C -0.5415 3.0706 -1.1261
C -0.5591 1.8826 -0.1519
C -0.5549 0.4772 -0.7700
C -0.8852 -0.6143 0.2674
O -2.3030 -0.6822 0.3030
C -0.2926 -0.3778 1.6843
N -1.2063 0.3552 2.5756
C -1.5193 -0.4816 3.7432
C -0.3041 -1.3834 3.8824
C 0.0928 -1.6819 2.4316
C -0.6464 -2.8787 1.8851
N 0.1349 -3.8502 1.3549
O -1.8692 -2.9762 1.9139
H 3.6059 0.3883 -2.5262
H 3.0872 -1.3327 -2.6443
H 4.2762 -0.8289 -1.4090
H 1.5939 0.8222 -3.4763
H 1.5285 2.0153 -2.1893
H 0.1038 2.4450 -4.2143
H -0.8685 1.0544 -3.8195
H -2.1320 2.2940 -2.3324
H -1.3473 3.6926 -3.0124
H 0.4754 3.4426 -1.2574
H -1.0939 3.8902 -0.6655
H -1.4909 1.9258 0.4130
H 0.2454 1.9879 0.5726
H -1.3972 0.4252 -1.4633
H -0.4928 -1.5585 -0.1125
H -2.5222 -1.4503 0.8513
H 0.6288 0.1943 1.5749
H -2.0578 0.5536 2.0683
H -1.6693 0.1401 4.6253
H -2.4124 -1.0911 3.5854
H 0.5106 -0.8415 4.3625
H -0.5103 -2.2834 4.4592
H 1.1622 -1.8536 2.3361
H 1.0849 -3.6342 1.1113
H -0.3279 -4.5948 0.8637

Rotational constants (GHz): 0.375, 0.206, 0.179

COCCN(C)/C=C/c1cccs1, C10H15NOS

28
COCCN(C)/C=C/c1cccs1
C 2.1990 2.8543 1.7692
O 0.8363 2.4962 1.7382
C 0.6252 1.2182 2.2929
C -0.8401 0.8584 2.1509
N -1.2865 0.6563 0.7873
C -1.5250 1.8243 -0.0306
C -0.8588 -0.4885 0.1623
C -0.7261 -0.6812 -1.1667
C -0.3612 -1.9490 -1.7680
C -0.1398 -2.1944 -3.1007
C 0.2209 -3.5421 -3.3763
C 0.2690 -4.3103 -2.2515
S -0.1313 -3.3982 -0.8514
H 2.8032 2.1491 1.1909
H 2.5765 2.8800 2.7960
H 2.2860 3.8442 1.3313
H 1.2433 0.4744 1.7738
H 0.9070 1.2129 3.3542
H -1.4470 1.6455 2.5987
H -1.0232 -0.0621 2.7092
H -1.8917 2.6282 0.6015
H -2.2810 1.5891 -0.7801
H -0.6195 2.1717 -0.5366
H -0.6487 -1.3052 0.8459
H -0.8977 0.1314 -1.8595
H -0.2320 -1.4258 -3.8537
H 0.4330 -3.9219 -4.3636
H 0.5101 -5.3555 -2.1636

Rotational constants (GHz): 1.457, 0.279, 0.275

COCCN(C)/C=C\c1cccs1, C10H15NOS

28
COCCN(C)/C=C\c1cccs1
C 1.1120 -1.0386 3.1409
O 0.6899 0.0979 2.4234
C 1.0099 -0.0127 1.0527
C 0.4490 1.1856 0.3175
N -0.9983 1.3110 0.3902
C -1.4883 2.1256 1.4928
C -1.8164 0.2689 0.0198
C -1.6500 -0.7183 -0.8915
C -0.5776 -0.8979 -1.8600
C 0.0242 0.0188 -2.6871
C 1.0025 -0.5520 -3.5463
C 1.1299 -1.9001 -3.3713
S 0.0682 -2.4745 -2.1562
H 0.6337 -1.9447 2.7572
H 2.1973 -1.1637 3.0789
H 0.8282 -0.8943 4.1791
H 0.5966 -0.9410 0.6443
H 2.0983 -0.0388 0.9139
H 0.7763 1.1236 -0.7198
H 0.8698 2.0943 0.7463
H -1.3345 1.6446 2.4612
H -2.5473 2.3267 1.3482
H -0.9629 3.0788 1.4920
H -2.7573 0.2602 0.5570
H -2.4477 -1.4484 -0.9224
H -0.2624 1.0598 -2.7004
H 1.5738 0.0093 -4.2695
H 1.7829 -2.5800 -3.8910

Rotational constants (GHz): 1.083, 0.438, 0.380

CO[SiH2]COC(F)(F)F, C3H7F3O2Si

16
CO[SiH2]COC(F)(F)F
C 1.4142 1.7764 0.9545
O 1.4908 0.4592 1.4842
Si 1.3493 -0.8795 0.5709
C -0.4251 -1.1644 0.0135
O -0.8011 -0.0431 -0.8210
C -2.0480 -0.0919 -1.3051
F -2.9732 -0.1272 -0.3392
F -2.2525 0.9901 -2.0354
F -2.2589 -1.1652 -2.0747
H 2.1045 1.9003 0.1185
H 1.6887 2.4677 1.7457
H 0.4039 1.9998 0.6146
H 1.7306 -2.0263 1.4080
H 2.1889 -0.7808 -0.6399
H -1.1040 -1.2251 0.8655
H -0.5081 -2.0901 -0.5602

Rotational constants (GHz): 2.526, 0.696, 0.620